Vibrations, computed (isolated molecules, harmonic):

O=C(F)CCC(=O)CCl, C5H6ClFO2:

Frequencies (harmonic, cm-1): 26, 51, 61, 89, 162, 239, 288, 372, 464, 484, 526, 620, 647, 736, 795, 832, 886, 970, 1004, 1064, 1138, 1159, 1207, 1228, 1263, 1289, 1394, 1417, 1452, 1457, 1465, 1778, 1888, 3064, 3077, 3086, 3110, 3126, 3175
Zero-point energy: 282 kJ/mol
Entropy at 298.15 K (vibrations below 60 cm^-1 counted as 60): 414.8 J/(mol K)
Rotational constants (GHz): 3.289, 0.609, 0.595

CSC/C=C/Oc1ccccc1, C10H12OS:

Frequencies (harmonic, cm-1): 26, 43, 70, 78, 98, 174, 217, 251, 280, 309, 340, 420, 429, 498, 536, 612, 624, 703, 710, 758, 768, 819, 837, 858, 872, 909, 958, 979, 981, 997, 1000, 1017, 1044, 1088, 1100, 1147, 1172, 1189, 1215, 1258, 1274, 1309, 1330, 1351, 1356, 1360, 1466, 1475, 1492, 1492, 1530, 1640, 1648, 1722, 3040, 3045, 3104, 3128, 3147, 3157, 3186, 3187, 3193, 3205, 3210, 3215
Zero-point energy: 512 kJ/mol
Entropy at 298.15 K (vibrations below 60 cm^-1 counted as 60): 464.1 J/(mol K)
Rotational constants (GHz): 2.646, 0.281, 0.271

CSC/C=C\Oc1ccccc1, C10H12OS:

Frequencies (harmonic, cm-1): 25, 40, 64, 78, 146, 178, 193, 235, 284, 302, 406, 420, 480, 512, 564, 621, 658, 703, 707, 751, 767, 799, 836, 841, 903, 911, 949, 976, 982, 993, 1000, 1014, 1021, 1045, 1098, 1109, 1171, 1188, 1217, 1256, 1262, 1296, 1324, 1354, 1354, 1416, 1468, 1476, 1489, 1492, 1530, 1639, 1648, 1716, 3042, 3069, 3126, 3130, 3146, 3174, 3186, 3193, 3203, 3205, 3209, 3215
Zero-point energy: 513 kJ/mol
Entropy at 298.15 K (vibrations below 60 cm^-1 counted as 60): 459.6 J/(mol K)
Rotational constants (GHz): 1.844, 0.388, 0.365

O=C1C[C@H](C(F)(F)F)CN1C(F)(F)F, C6H5F6NO:

Frequencies (harmonic, cm-1): 33, 50, 69, 93, 131, 167, 204, 250, 286, 331, 386, 422, 448, 494, 536, 555, 575, 620, 629, 639, 693, 727, 790, 856, 933, 975, 989, 1069, 1130, 1155, 1167, 1205, 1219, 1227, 1235, 1266, 1292, 1304, 1308, 1339, 1351, 1419, 1442, 1478, 1542, 1830, 3051, 3076, 3097, 3150, 3157
Zero-point energy: 319 kJ/mol
Entropy at 298.15 K (vibrations below 60 cm^-1 counted as 60): 463.1 J/(mol K)
Rotational constants (GHz): 1.390, 0.389, 0.343

Nc1cc(NB(O)OB(O)O)c(/C=N\O)nn1, C5H9B2N5O5:

Frequencies (harmonic, cm-1): 24, 42, 57, 64, 86, 110, 110, 151, 181, 212, 252, 264, 322, 353, 363, 372, 416, 428, 442, 463, 477, 491, 509, 559, 573, 596, 603, 636, 653, 692, 694, 711, 720, 759, 769, 817, 857, 885, 906, 932, 954, 977, 1026, 1058, 1105, 1125, 1181, 1230, 1266, 1293, 1331, 1341, 1370, 1394, 1422, 1451, 1472, 1480, 1550, 1615, 1633, 1658, 1701, 3191, 3235, 3559, 3578, 3696, 3831, 3841, 3904, 3914
Zero-point energy: 490 kJ/mol
Entropy at 298.15 K (vibrations below 60 cm^-1 counted as 60): 543.8 J/(mol K)
Rotational constants (GHz): 0.601, 0.319, 0.215

C[Si](C)(CO[C@H]1CCc2nncnc21)c1nnno1, C10H14N6O2Si:

Frequencies (harmonic, cm-1): 19, 25, 40, 50, 53, 104, 106, 120, 142, 145, 162, 186, 192, 210, 214, 264, 288, 322, 361, 365, 408, 414, 443, 553, 603, 612, 640, 659, 678, 689, 702, 714, 733, 744, 763, 784, 821, 841, 860, 870, 880, 913, 916, 928, 948, 963, 1014, 1027, 1031, 1043, 1073, 1104, 1161, 1178, 1196, 1233, 1245, 1260, 1264, 1295, 1298, 1300, 1314, 1328, 1345, 1368, 1391, 1435, 1440, 1457, 1458, 1465, 1471, 1477, 1486, 1492, 1502, 1588, 1616, 3004, 3036, 3037, 3051, 3061, 3062, 3070, 3119, 3121, 3126, 3129, 3131, 3138, 3212
Zero-point energy: 653 kJ/mol
Entropy at 298.15 K (vibrations below 60 cm^-1 counted as 60): 589.4 J/(mol K)
Rotational constants (GHz): 0.517, 0.330, 0.279